**Bond dissociation enthalpy by substituent, calculated (gas phase, 298.15 K, ±3 kJ/mol)**

substituent: molecule, product, bond dissociation enthalpy (kJ/mol)
4-methoxyphenyl: COc1ccc(COC(=N)CC2CCC2)cc1, COc1ccc([CH]OC(=N)CC2CCC2)cc1 + [H], 363.3
4-nitrophenyl: N=C(CC1CCC1)OCc1ccc([N+](=O)[O-])cc1, N=C(CC1CCC1)O[CH]c1ccc([N+](=O)[O-])cc1 + [H], 363.4
2-furyl: N=C(CC1CCC1)OCc1ccco1, N=C(CC1CCC1)O[CH]c1ccco1 + [H], 369.1
carboxy: N=C(CC1CCC1)OCC(=O)O, N=C(CC1CCC1)O[CH]C(=O)O + [H], 384.3
methoxycarbonyl: COC(=O)COC(=N)CC1CCC1, COC(=O)[CH]OC(=N)CC1CCC1 + [H], 387.8
chloromethyl: N=C(CC1CCC1)OCCCl, N=C(CC1CCC1)O[CH]CCl + [H], 402.3
bromo: N=C(CC1CCC1)OCBr, N=C(CC1CCC1)O[CH]Br + [H], 408.6
H: COC(=N)CC1CCC1, [CH2]OC(=N)CC1CCC1 + [H], 411.3

bromo: BrCCCCc1ccccc1, BrC[CH]CCc1ccccc1 + [H], 403.2
benzyl: c1ccc(CCCCCc2ccccc2)cc1, [CH](CCc1ccccc1)CCc1ccccc1 + [H], 407.5
isopropyl: CC(C)CCCCc1ccccc1, CC(C)C[CH]CCc1ccccc1 + [H], 407.6
acetyl: CC(=O)CCCCc1ccccc1, CC(=O)C[CH]CCc1ccccc1 + [H], 408.5
acetoxy: CC(=O)OCCCCc1ccccc1, CC(=O)OC[CH]CCc1ccccc1 + [H], 409.3
carbamoyl: NC(=O)CCCCc1ccccc1, NC(=O)C[CH]CCc1ccccc1 + [H], 409.8
cyclopropyl: c1ccc(CCCCC2CC2)cc1, [CH](CCc1ccccc1)CC1CC1 + [H], 410.3
phosphonooxy: O=P(O)(O)OCCCCc1ccccc1, O=P(O)(O)OC[CH]CCc1ccccc1 + [H], 410.9
chloro: ClCCCCc1ccccc1, ClC[CH]CCc1ccccc1 + [H], 412.0
methylsulfonyloxy: CS(=O)(=O)OCCCCc1ccccc1, CS(=O)(=O)OC[CH]CCc1ccccc1 + [H], 414.2
ethynyl: C#CCCCCc1ccccc1, C#CC[CH]CCc1ccccc1 + [H], 416.7
nitro: O=[N+]([O-])CCCCc1ccccc1, O=[N+]([O-])C[CH]CCc1ccccc1 + [H], 417.6